**Enthalpies of isomers, computed (gas phase, 298.15 K)**

C9H19P (±0.8 kJ/mol)

isomer: relative enthalpy (kJ/mol)
- CP(C)[C@H]1C[C@@H]1C(C)(C)C: 0.0
- CP(C)[C@H]1C[C@H]1C(C)(C)C: 14.3

C12H10FNS (±1 kJ/mol)

- C=C[C@H](S/C=C/F)c1ccc(C#N)cc1: 0.0
- C=C[C@H](S/C=C\F)c1ccc(C#N)cc1: 0.7

C14H21F3N2O3 (±1.3 kJ/mol)

- O=C[C@H]1CC[C@H](NC(=O)[C@H]2CCCNC2)[C@@H](OC(F)(F)F)C1: 21.0
- O=C[C@H]1CC[C@@H](NC(=O)[C@H]2CCCNC2)[C@H](OC(F)(F)F)C1: 18.7
- O=C[C@H]1CC[C@@H](NC(=O)[C@H]2CCCNC2)[C@@H](OC(F)(F)F)C1: 0.0

C12H23FN6O3S2 (±1.4 kJ/mol)

- CN[C@H]1O[C@H](F)N[C@@](N)(SCCO)[C@@H]1Oc1cn(CN)c(SC)n1: 4.0
- CN[C@H]1O[C@H](F)N[C@@](N)(SCCO)[C@H]1Oc1cn(CN)c(SC)n1: 3.2
- CN[C@H]1O[C@H](F)N[C@](N)(SCCO)[C@H]1Oc1cn(CN)c(SC)n1: 0.0
- CN[C@H]1O[C@H](F)N[C@](N)(SCCO)[C@@H]1Oc1cn(CN)c(SC)n1: 16.4

C7H10N2O (±1.9 kJ/mol)

- CC(=O)Cc1ccc(N)[nH]1: 3.8
- COCc1ccnc(C)n1: 40.3
- CCc1ccnc(OC)n1: 0.0

C13H15NO5S (±1.3 kJ/mol)

- COCc1ccc(C(N)=O)c(/C(=C/O)C(=O)OC)c1S: 0.0
- COCc1ccc(C(N)=O)c(/C(=C\O)C(=O)OC)c1S: 14.6

C9H11F2OP (±2 kJ/mol)

- CP(C)c1ccc(O)c(C(F)F)c1: 137.8
- CP(C)(=O)c1cccc(C(F)F)c1: 0.0
- COc1ccc([P@H]CC(F)F)cc1: 201.9
- COc1ccc(C[P@H]C(F)F)cc1: 230.3

C12H13NO2 (±1 kJ/mol)

- Cc1ccc([C@H]2C[C@H]2/C=C\[N+](=O)[O-])cc1: 8.2
- Cc1ccc([C@H]2C[C@H]2/C=C/[N+](=O)[O-])cc1: 0.3
- Cc1ccc([C@H]2C[C@@H]2/C=C/[N+](=O)[O-])cc1: 0.0
- Cc1ccc([C@H]2C[C@@H]2/C=C\[N+](=O)[O-])cc1: 6.7